# Reaction enthalpies from bond strengths, calculated (isolated molecules, 298.15 K, bond dissociation enthalpies in kJ/mol, machine-learned potential, ±2 kJ/mol)

C#CC1CCC(=O)O1 + hydrogen bromide (Br) -> C#CC1CC(Br)C(=O)O1 + hydrogen ([H][H]); broken C-H in C#CC1CCC(=O)O1 401, Br-H in hydrogen bromide (Br) 365; formed C-Br in C#CC1CC(Br)C(=O)O1 262, H-H in hydrogen ([H][H]) 435; ΔH 766 - 697 = 69 kJ/mol

C=CC1CC(C(C)=O)OC1=O + hydrogen chloride (Cl) -> C=CC1CC(Cl)OC1=O + acetaldehyde (CC=O); broken C-C in C=CC1CC(C(C)=O)OC1=O 338, Cl-H in hydrogen chloride (Cl) 431; formed C-Cl in C=CC1CC(Cl)OC1=O 350, C-H in acetaldehyde (CC=O) 373; ΔH 769 - 723 = 46 kJ/mol